Reaction thermochemistry (calculated, isolated molecules, 298.15 K, ±3 kJ/mol):

reaction: type | heat of reaction (kJ/mol) | Gibbs energy of reaction (kJ/mol)
- COCCCCO -> COCCCC=O + hydrogen ([H][H]): loss of hydrogen from the alcohol | 73 | 35
- C=COC(C#N)C=CCC#N + water (O) -> N#CCC=CC(C#N)OCCO: addition of water to the C=C bond | -35 | 11
- CN(CC1CO1)C(=O)COC(F)(F)F + methane (C) -> CC(=O)N(C)CC1CO1 + COC(F)(F)F: exchange of groups with methane | 1 | -14
- COC(=O)c1cc(OC(C)=O)cc(N(C)C)c1 + methane (C) -> ethane (CC) + COC(=O)c1cc(OC=O)cc(N(C)C)c1: exchange of groups with methane | 42 | 41
- Brc1cncc(-c2ccccc2)c1 + nitric acid (O[N+](=O)[O-]) -> O=[N+]([O-])c1c(Br)cncc1-c1ccccc1 + water (O): nitration of the aromatic ring with nitric acid | -89 | -83
- CC(=O)OC(N)C(=O)OCC(=O)O + chlorine (ClCl) -> CC(=O)OC(N)(Cl)C(=O)OCC(=O)O + hydrogen chloride (Cl): chlorination of a saturated carbon | -116 | -111